Bond dissociation enthalpies, computed (gas phase, 298.15 K, ±2 kJ/mol):

C=CN1CCC(CC)C1

bond: radicals formed | bond dissociation enthalpy (kJ/mol)
- C-N: [CH]=C + CCC1CC[N]C1 | 397
- C-C: C=CN1C[CH]CC1 + [CH2]C | 363
- C-C: [CH2]C1CCN(C=C)C1 + [CH3] | 375
- C-H: [CH]=CN1CCC(CC)C1 + [H] | 473
- C-H: C=[C]N1CCC(CC)C1 + [H] | 445
- C-H: C=CN1[CH]CC(CC)C1 + [H] | 372
- C-H: C=CN1C[CH]C(CC)C1 + [H] | 410
- C-H: C=CN1CC[C](CC)C1 + [H] | 403
- C-H: C=CN1CCC([CH]C)C1 + [H] | 414
- C-H: [CH2]CC1CCN(C=C)C1 + [H] | 425
- C-H: C=CN1[CH]C(CC)CC1 + [H] | 372

C=CN1CCC(CN)C1

- C-N: [CH]=C + NCC1CC[N]C1 | 398
- C-C: C=CN1C[CH]CC1 + [CH2]N | 335
- C-N: [CH2]C1CCN(C=C)C1 + [NH2] | 359
- C-H: [CH]=CN1CCC(CN)C1 + [H] | 473
- C-H: C=[C]N1CCC(CN)C1 + [H] | 445
- C-H: C=CN1[CH]CC(CN)C1 + [H] | 371
- C-H: C=CN1C[CH]C(CN)C1 + [H] | 409
- C-H: C=CN1CC[C](CN)C1 + [H] | 404
- C-H: C=CN1CCC([CH]N)C1 + [H] | 385
- N-H: C=CN1CCC(C[NH])C1 + [H] | 416
- C-H: C=CN1[CH]C(CN)CC1 + [H] | 371

C=CN1CCC(CO)C1

- C-N: [CH]=C + OCC1CC[N]C1 | 402
- C-C: C=CN1C[CH]CC1 + [CH2]O | 358
- C-O: [CH2]C1CCN(C=C)C1 + [OH] | 399
- C-H: [CH]=CN1CCC(CO)C1 + [H] | 473
- C-H: C=[C]N1CCC(CO)C1 + [H] | 450
- C-H: C=CN1[CH]CC(CO)C1 + [H] | 377
- C-H: C=CN1C[CH]C(CO)C1 + [H] | 411
- C-H: C=CN1CC[C](CO)C1 + [H] | 409
- C-H: C=CN1CCC([CH]O)C1 + [H] | 394
- O-H: C=CN1CCC(C[O])C1 + [H] | 442
- C-H: C=CN1[CH]C(CO)CC1 + [H] | 372